**Reaction enthalpies from bond strengths (computed, gas phase, 298.15 K, bond dissociation enthalpies in kJ/mol, ±2 kJ/mol)**

N#Cc1ccc(C(=O)C2CO2)cc1 + CCl → Cc1ccc(C#N)cc1 + O=C(Cl)C1CO1; broken C-C in N#Cc1ccc(C(=O)C2CO2)cc1 404, C-Cl in CCl 350; formed C-C in Cc1ccc(C#N)cc1 436, C-Cl in O=C(Cl)C1CO1 349; ΔH 754 - 785 = -31 kJ/mol

CC(CCC(F)(F)F)S(C)(=O)=O + Cl → FC(F)(F)CCl + CC(C)S(C)(=O)=O; broken C-C in CC(CCC(F)(F)F)S(C)(=O)=O 380, Cl-H in Cl 431; formed C-Cl in FC(F)(F)CCl 346, C-H in CC(C)S(C)(=O)=O 423; ΔH 811 - 769 = 42 kJ/mol

C=Cc1cnncn1 + S → C=CS + c1cnncn1; broken C-C in C=Cc1cnncn1 466, S-H in S 380; formed C-S in C=CS 361, C-H in c1cnncn1 441; ΔH 846 - 802 = 44 kJ/mol